# Geometry, calculated (gas phase, Å, at the energy minimum)

## C#C[C@@H]1CCCC[C@@H]1S(C)(=O)=O, C9H14O2S

Rotational constants (GHz): 1.279, 0.678, 0.570

26
C9H14O2S
H 1.7941 0.6500 -3.2953
H 1.7303 0.8654 2.4233
H 1.5146 2.0608 0.2766
C -0.6294 2.0664 0.1854
H -0.1656 -3.5701 -1.5930
C 0.1704 -2.6082 -1.2114
H -0.6710 2.9129 -0.4993
H 0.4025 -1.9274 -2.0239
H 1.4152 -0.5677 0.4382
H 1.0159 -2.7444 -0.5438
C -0.7281 -0.4066 0.3813
C 0.2119 0.6834 -1.6707
H 0.5957 -1.2920 1.8265
O -1.3964 -2.8688 0.8271
C 0.7702 0.8695 1.9069
C 0.6749 2.0743 0.9754
H -0.0046 0.9406 2.6756
H 0.7508 2.9985 1.5484
C 0.5905 -0.4426 1.1441
H -1.7836 0.7439 -1.0865
C 1.0591 0.6694 -2.5290
H -1.4770 2.1543 0.8697
O -2.2866 -1.7624 -1.2139
C -0.8011 0.7611 -0.6141
H -1.5454 -0.2671 1.0978
S -1.2073 -1.9934 -0.2954

## C#C[C@@H]1CCCC[C@@H]1SC, C9H14S

Rotational constants (GHz): 1.615, 0.897, 0.744

24
C9H14S
H -1.6537 1.2671 0.9840
H -0.6152 -2.0629 2.4128
C 0.1282 0.8556 -0.1385
H -0.1404 1.6273 -0.8630
C -0.1065 0.3436 -3.2918
H -0.5019 -2.5540 -0.0345
C -0.8173 -1.2761 1.6852
H -1.1828 0.5030 -3.2465
H 0.4197 1.2610 -3.0373
S 0.3832 -1.0212 -2.2256
C -0.3584 0.0754 2.2212
H -0.2356 2.1349 1.5621
H -1.9005 -1.2556 1.5321
H 0.9441 -1.7182 0.5188
H -0.8895 0.3194 3.1419
H 0.1624 0.0583 -4.3060
H -1.4436 -0.4059 -0.8356
H 0.7054 0.0276 2.4656
C -0.3669 -0.5045 -0.6637
C 1.5823 0.8884 0.0290
C -0.5837 1.1721 1.1886
C -0.1320 -1.6081 0.3624
C 2.7750 0.9240 0.2024
H 3.8277 0.9486 0.3363